Electron affinities of radicals (calculated, isolated molecules, 298.15 K, ±2 kJ/mol)

radical: anion, electron affinity (kJ/mol)
- [CH2]S(=O)c1cc(C(C)(C)C)no1: [CH2-]S(=O)c1cc(C(C)(C)C)no1, 219